**Isomers of C10H12F3N5, calculated (isolated molecules, 298.15 K, ±0.3 kcal/mol)**

| isomer | enthalpy above the lowest of these (kcal/mol) |
| --- | --- |
| N#Cc1cn(CN[C@@H]2CC[C@H](C(F)(F)F)C2)nn1 | 0.1 |
| N#Cc1cn(CN[C@@H]2CC[C@@H](C(F)(F)F)C2)nn1 | 0.0 |